Calculated bond lengths and angles (isolated molecules, atoms numbered as in the SMILES, hydrogens last):

CC(C)CNS(=O)(=O)CC1CC1

bond: length (Å)
- C1-C2: 1.523
- C2-C3: 1.522
- C2-C4: 1.524
- C4-N5: 1.460
- N5-S6: 1.628
- S6=O7: 1.428
- S6=O8: 1.427
- S6-C9: 1.781
- C9-C10: 1.500
- C10-C11: 1.501
- C11-C12: 1.503
- C12-C10: 1.505
- C1-H13: 1.089
- C1-H14: 1.091
- C1-H15: 1.090
- C2-H16: 1.095
- C3-H17: 1.088
- C3-H18: 1.089
- C3-H19: 1.091
- C4-H20: 1.090
- C4-H21: 1.096
- N5-H22: 1.010
- C9-H23: 1.091
- C9-H24: 1.091
- C10-H25: 1.080
- C11-H26: 1.080
- C11-H27: 1.078
- C12-H28: 1.081
- C12-H29: 1.079

angle: value (degrees)
- C1-C2-C3: 111.2
- C1-C2-C4: 109.3
- C3-C2-C4: 111.1
- C2-C4-N5: 111.1
- C4-N5-S6: 120.5
- N5-S6-O7: 106.1
- N5-S6-O8: 107.1
- N5-S6-C9: 106.9
- O7-S6-O8: 121.8
- O7-S6-C9: 107.3
- O8-S6-C9: 106.9
- S6-C9-C10: 112.6
- C9-C10-C11: 118.9
- C9-C10-C12: 119.8

O=COc1cscc1S

bond: length (Å)
- O1=C2: 1.195
- C2-O3: 1.351
- O3-C4: 1.385
- C4:C5: 1.360
- C5:S6: 1.709
- S6:C7: 1.709
- C7:C8: 1.367
- C8-S9: 1.759
- C8:C4: 1.427
- C2-H10: 1.092
- C5-H11: 1.076
- C7-H12: 1.076
- S9-H13: 1.340

angle: value (degrees)
- O1-C2-O3: 125.8
- C2-O3-C4: 116.8
- O3-C4-C5: 121.9
- O3-C4-C8: 124.0
- C5-C4-C8: 114.0
- C4-C5-S6: 110.7
- C5-S6-C7: 92.3
- S6-C7-C8: 112.3
- C7-C8-S9: 123.5
- C7-C8-C4: 110.8
- S9-C8-C4: 125.6

COCO[C@@H]1CC[C@@H]2[C@@H]1C[C@@H](Oc1ccccc1C)[C@]2(C)C#N

bond: length (Å)
- C1-O2: 1.417
- O2-C3: 1.395
- C3-O4: 1.399
- O4-C5: 1.428
- C5-C6: 1.552
- C6-C7: 1.560
- C7-C8: 1.521
- C8-C9: 1.517
- C9-C10: 1.515
- C10-C11: 1.540
- C11-O12: 1.410
- O12-C13: 1.370
- C13:C14: 1.390
- C14:C15: 1.394
- C15:C16: 1.385
- C16:C17: 1.394
- C17:C18: 1.388
- C18-C19: 1.499
- C11-C20: 1.597
- C20-C21: 1.527
- C20-C22: 1.467
- C22#N23: 1.158
- C9-C5: 1.515
- C18:C13: 1.402
- C20-C8: 1.535
- C1-H24: 1.094
- C1-H25: 1.091
- C1-H26: 1.085
- C3-H27: 1.093
- C3-H28: 1.092
- C5-H29: 1.090
- C6-H30: 1.089
- C6-H31: 1.089
- C7-H32: 1.088
- C7-H33: 1.091
- C8-H34: 1.095
- C9-H35: 1.097
- C10-H36: 1.088
- C10-H37: 1.090
- C11-H38: 1.090
- C14-H39: 1.080
- C15-H40: 1.081
- C16-H41: 1.080
- C17-H42: 1.082
- C19-H43: 1.090
- C19-H44: 1.090
- C19-H45: 1.088
- C21-H46: 1.088
- C21-H47: 1.089
- C21-H48: 1.087

angle: value (degrees)
- C1-O2-C3: 112.5
- O2-C3-O4: 113.3
- C3-O4-C5: 113.3
- O4-C5-C6: 111.2
- O4-C5-C9: 107.7
- C6-C5-C9: 102.1
- C5-C6-C7: 107.1
- C6-C7-C8: 102.6
- C7-C8-C9: 103.4
- C7-C8-C20: 125.9
- C9-C8-C20: 104.1
- C8-C9-C10: 102.3
- C8-C9-C5: 102.2
- C10-C9-C5: 125.7

COCO[C@@H]1CC[C@@H]2[C@H]1C[C@H](Oc1ccccc1C)[C@]2(C)C#N

bond: length (Å)
- C1-O2: 1.418
- O2-C3: 1.395
- C3-O4: 1.401
- O4-C5: 1.420
- C5-C6: 1.517
- C6-C7: 1.525
- C7-C8: 1.541
- C8-C9: 1.559
- C9-C10: 1.536
- C10-C11: 1.526
- C11-O12: 1.421
- O12-C13: 1.367
- C13:C14: 1.390
- C14:C15: 1.393
- C15:C16: 1.386
- C16:C17: 1.394
- C17:C18: 1.389
- C18-C19: 1.500
- C11-C20: 1.540
- C20-C21: 1.533
- C20-C22: 1.466
- C22#N23: 1.157
- C9-C5: 1.540
- C18:C13: 1.402
- C20-C8: 1.552
- C1-H24: 1.086
- C1-H25: 1.093
- C1-H26: 1.091
- C3-H27: 1.092
- C3-H28: 1.092
- C5-H29: 1.093
- C6-H30: 1.092
- C6-H31: 1.089
- C7-H32: 1.088
- C7-H33: 1.090
- C8-H34: 1.090
- C9-H35: 1.091
- C10-H36: 1.088
- C10-H37: 1.091
- C11-H38: 1.093
- C14-H39: 1.079
- C15-H40: 1.081
- C16-H41: 1.080
- C17-H42: 1.083
- C19-H43: 1.088
- C19-H44: 1.090
- C19-H45: 1.092
- C21-H46: 1.089
- C21-H47: 1.089
- C21-H48: 1.088

angle: value (degrees)
- C1-O2-C3: 113.4
- O2-C3-O4: 113.9
- C3-O4-C5: 114.1
- O4-C5-C6: 109.6
- O4-C5-C9: 114.9
- C6-C5-C9: 104.5
- C5-C6-C7: 102.6
- C6-C7-C8: 103.9
- C7-C8-C9: 106.0
- C7-C8-C20: 116.8
- C9-C8-C20: 105.2
- C8-C9-C10: 106.6
- C8-C9-C5: 104.7
- C10-C9-C5: 114.8

COCO[C@@H]1CC[C@H]2[C@@H]1C[C@@H](Oc1ccccc1C)[C@@]2(C)C#N

bond: length (Å)
- C1-O2: 1.417
- O2-C3: 1.394
- C3-O4: 1.401
- O4-C5: 1.418
- C5-C6: 1.517
- C6-C7: 1.530
- C7-C8: 1.552
- C8-C9: 1.550
- C9-C10: 1.545
- C10-C11: 1.534
- C11-O12: 1.416
- O12-C13: 1.366
- C13:C14: 1.390
- C14:C15: 1.395
- C15:C16: 1.385
- C16:C17: 1.394
- C17:C18: 1.388
- C18-C19: 1.500
- C11-C20: 1.538
- C20-C21: 1.533
- C20-C22: 1.466
- C22#N23: 1.157
- C9-C5: 1.536
- C18:C13: 1.403
- C20-C8: 1.545
- C1-H24: 1.093
- C1-H25: 1.090
- C1-H26: 1.085
- C3-H27: 1.092
- C3-H28: 1.093
- C5-H29: 1.095
- C6-H30: 1.090
- C6-H31: 1.088
- C7-H32: 1.090
- C7-H33: 1.088
- C8-H34: 1.090
- C9-H35: 1.089
- C10-H36: 1.090
- C10-H37: 1.089
- C11-H38: 1.093
- C14-H39: 1.079
- C15-H40: 1.081
- C16-H41: 1.080
- C17-H42: 1.082
- C19-H43: 1.088
- C19-H44: 1.090
- C19-H45: 1.091
- C21-H46: 1.089
- C21-H47: 1.088
- C21-H48: 1.089

angle: value (degrees)
- C1-O2-C3: 112.4
- O2-C3-O4: 113.7
- C3-O4-C5: 113.9
- O4-C5-C6: 109.8
- O4-C5-C9: 115.3
- C6-C5-C9: 104.2
- C5-C6-C7: 103.4
- C6-C7-C8: 106.1
- C7-C8-C9: 106.0
- C7-C8-C20: 116.8
- C9-C8-C20: 103.7
- C8-C9-C10: 106.2
- C8-C9-C5: 103.6
- C10-C9-C5: 113.8

c1ccc(OC2CC2)cc1

bond: length (Å)
- C1:C2: 1.394
- C2:C3: 1.385
- C3:C4: 1.395
- C4-O5: 1.366
- O5-C6: 1.398
- C6-C7: 1.496
- C7-C8: 1.512
- C4:C9: 1.391
- C9:C10: 1.395
- C10:C1: 1.387
- C8-C6: 1.486
- C1-H11: 1.080
- C2-H12: 1.081
- C3-H13: 1.081
- C6-H14: 1.083
- C7-H15: 1.079
- C7-H16: 1.079
- C8-H17: 1.078
- C8-H18: 1.079
- C9-H19: 1.079
- C10-H20: 1.081

angle: value (degrees)
- C2-C1-C10: 119.2
- C1-C2-C3: 120.5
- C2-C3-C4: 119.8
- C3-C4-O5: 115.6
- C3-C4-C9: 120.3
- O5-C4-C9: 124.1
- C4-O5-C6: 116.7
- O5-C6-C7: 118.3
- O5-C6-C8: 114.9
- C7-C6-C8: 60.9
- C6-C7-C8: 59.2
- C7-C8-C6: 59.9
- C4-C9-C10: 119.2
- C9-C10-C1: 121.0